Conformers, computed (isolated molecules, atoms numbered as in the SMILES, hydrogens last, machine-learned potential, ±0.1 kcal/mol)

COC[C@H]1CC[C@H](CN)C1:

conformer	shape	relative energy (kcal/mol)
1	C1-O2-C3-C4 180°; O2-C3-C4-C5 -63°; C6-C7-C8-N9 180°; C7-C8-N9-H24 59°	0.00
2	C1-O2-C3-C4 180°; O2-C3-C4-C5 -63°; C6-C7-C8-N9 63°; C7-C8-N9-H24 -59°	0.02
3	C1-O2-C3-C4 179°; O2-C3-C4-C5 178°; C6-C7-C8-N9 63°; C7-C8-N9-H24 178°	0.11
4	C1-O2-C3-C4 180°; O2-C3-C4-C5 177°; C6-C7-C8-N9 176°; C7-C8-N9-H24 63°	0.15
5	C1-O2-C3-C4 -180°; O2-C3-C4-C5 61°; C6-C7-C8-N9 178°; C7-C8-N9-H24 -58°	0.24

COC[C@H]1CC[C@@H](O)C1:

conformer	shape	relative energy (kcal/mol)
1	C1-O2-C3-C4 -178°; O2-C3-C4-C5 -61°; C6-C7-O8-H21 81°; hydrogen bond O8-H···O2 1.93 Å	0.00
2	C1-O2-C3-C4 -179°; O2-C3-C4-C5 61°; C6-C7-O8-H21 -59°	2.63
3	C1-O2-C3-C4 -178°; O2-C3-C4-C5 62°; C6-C7-O8-H21 -60°	2.65
4	C1-O2-C3-C4 -180°; O2-C3-C4-C5 -58°; C6-C7-O8-H21 59°	3.43